Isomers, calculated (isolated molecules, 298.15 K):

C13H20N4OS (±0.3 kcal/mol)

isomer	enthalpy above the lowest of these (kcal/mol)
CC(=O)[C@H]1CN[C@H]2CCC[C@]2([C@H](C)c2nnsn2)C1	9.3
CC(=O)[C@H]1CN[C@H]2CCC[C@]2([C@@H](C)c2nnsn2)C1	6.1
CC(=O)[C@H]1CN[C@@H]2CCC[C@]2([C@H](C)c2nnsn2)C1	0.4
CC(=O)[C@H]1CN[C@H]2CCC[C@@]2([C@@H](C)c2nnsn2)C1	0.0

C15H18 (±0.2 kcal/mol)

isomer	enthalpy above the lowest of these (kcal/mol)
CC(C)/C=C/C=C\C=C/c1ccccc1	3.9
CC(C)/C=C/C=C/C=C\c1ccccc1	2.4
CC(C)/C=C/C=C\C=C\c1ccccc1	1.4
CC(C)/C=C/C=C/C=C/c1ccccc1	0.0

C12H19N3OS (±0.3 kcal/mol)

isomer	enthalpy above the lowest of these (kcal/mol)
CN[C@H]1CC[C@H]2SC[C@@](C)(/C=N\O)[C@H]2[C@@H]1C#N	4.8
CN[C@H]1CC[C@H]2SC[C@@](C)(/C=N/O)[C@H]2[C@H]1C#N	2.0
CN[C@H]1CC[C@H]2SC[C@](C)(/C=N/O)[C@H]2[C@H]1C#N	1.5
CN[C@H]1CC[C@H]2SC[C@](C)(/C=N/O)[C@H]2[C@@H]1C#N	0.0

C8H10N2O3S (±0.6 kcal/mol)

isomer	enthalpy above the lowest of these (kcal/mol)
N[C@](O)(S)Cc1ccc([N+](=O)[O-])cc1	61.1
CO/N=C(\C)c1csnc1C(=O)OC	50.6
CS(=O)(=O)C/C(=N\O)c1ccncc1	50.1
CS(=O)(=O)c1ccc(C=O)cc1NN	36.5
CC(=O)Cc1nccc(S(C)(=O)=O)n1	17.9
Nc1cccc(S(=O)(=O)NCC=O)c1	17.3
O=C(O)c1ncc(SCCCO)cn1	6.4
CC(=O)Nc1cccc(S(C)(=O)=O)n1	0.0

C6H9NO2 (±0.19 kcal/mol)

isomer	enthalpy above the lowest of these (kcal/mol)
C=C[C@H](N)O/C=C\C=O	2.6
C=C[C@H](N)O/C=C/C=O	0.0

C14H17N2P (±0.3 kcal/mol)

isomer	enthalpy above the lowest of these (kcal/mol)
C[C@H](C[P@@](C)c1cnccn1)c1ccccc1	1.0
C[C@H](C[P@](C)c1cnccn1)c1ccccc1	0.0